**Geometry and vibrations, calculated (gas phase, Å, at the energy minimum)**

N#CCc1ccnc(CC(=O)O)n1, C8H7N3O2:

Harmonic vibrations (cm^-1): 26, 31, 48, 84, 122, 184, 232, 258, 347, 353, 394, 435, 454, 518, 561, 608, 640, 657, 686, 775, 824, 848, 902, 925, 949, 959, 1007, 1013, 1015, 1128, 1163, 1194, 1220, 1233, 1279, 1293, 1323, 1343, 1405, 1440, 1458, 1466, 1489, 1616, 1628, 1822, 2304, 3072, 3086, 3116, 3142, 3185, 3218, 3770
Zero-point energy: 384.3 kJ/mol
Entropy at 298.15 K (vibrations below 60 cm^-1 counted as 60): 452.9 J/(mol K)
Rotational constants (GHz): 1.973, 0.399, 0.361

20
N#CCc1ccnc(CC(=O)O)n1 C8H7N3O2
H 1.58 -2.65 0.16
N 1.60 0.59 -0.74
C -1.20 -2.36 0.44
H -0.93 4.57 1.08
O -0.89 4.14 0.22
C 0.28 0.77 -0.61
C 2.04 -0.64 -0.47
H -1.97 -2.40 -0.33
O -0.06 2.52 1.52
N -0.24 -4.75 0.86
N -0.61 -0.15 -0.26
H -1.22 2.11 -1.33
C 1.20 -1.67 -0.07
H -1.68 -1.99 1.35
C -0.37 2.92 0.43
H 3.11 -0.80 -0.58
C -0.24 2.15 -0.86
H 0.44 2.70 -1.51
C -0.68 -3.70 0.68
C -0.15 -1.37 0.02

N#CCc1ccnc(CCO)n1, C8H9N3O:

Harmonic vibrations (cm^-1): 21, 35, 105, 145, 174, 184, 219, 266, 346, 373, 425, 445, 495, 550, 590, 626, 644, 759, 781, 847, 873, 898, 955, 958, 990, 1010, 1016, 1079, 1109, 1130, 1205, 1221, 1233, 1240, 1286, 1296, 1331, 1364, 1401, 1449, 1451, 1457, 1467, 1484, 1514, 1616, 1627, 2305, 3010, 3045, 3072, 3102, 3104, 3116, 3185, 3221, 3760
Zero-point energy: 434.3 kJ/mol
Entropy at 298.15 K (vibrations below 60 cm^-1 counted as 60): 433.6 J/(mol K)
Rotational constants (GHz): 3.193, 0.437, 0.391

21
N#CCc1ccnc(CCO)n1 C8H9N3O
H 2.87 3.03 0.15
H -1.03 -0.41 2.68
N -3.68 -3.27 -1.02
H 2.67 0.62 -0.47
H 1.59 1.66 -1.39
C -1.02 -1.04 -0.62
C 0.62 0.41 0.01
C -0.76 -0.39 1.63
C 2.10 2.40 0.58
H -2.29 -1.76 0.98
N 0.01 -0.27 -0.97
C -2.79 -2.62 -1.37
H -0.91 -2.39 -2.25
C 1.79 1.26 -0.39
H 1.89 1.38 2.18
H 1.20 3.01 0.72
H -2.00 -1.05 -2.50
C -1.46 -1.14 0.70
C -1.66 -1.78 -1.77
O 2.59 1.93 1.82
N 0.28 0.38 1.30

N#CCc1ccnc(Cc2ccccc2)n1, C13H11N3:

Harmonic vibrations (cm^-1): 13, 18, 29, 56, 119, 167, 182, 212, 251, 330, 347, 409, 411, 429, 452, 476, 529, 591, 628, 642, 653, 709, 756, 772, 805, 845, 858, 865, 909, 936, 941, 958, 987, 999, 1005, 1011, 1012, 1019, 1050, 1094, 1122, 1170, 1178, 1199, 1212, 1226, 1232, 1288, 1294, 1323, 1334, 1348, 1364, 1434, 1458, 1479, 1484, 1490, 1532, 1613, 1623, 1634, 1653, 2304, 3073, 3078, 3116, 3139, 3176, 3179, 3181, 3188, 3197, 3208, 3218
Zero-point energy: 557.6 kJ/mol
Entropy at 298.15 K (vibrations below 60 cm^-1 counted as 60): 486.2 J/(mol K)
Rotational constants (GHz): 1.117, 0.272, 0.247

27
N#CCc1ccnc(Cc2ccccc2)n1 C13H11N3
H -2.37 -0.37 -3.52
N 3.28 -4.17 2.21
C -1.93 0.26 -1.52
C -1.36 1.24 -0.71
H 3.13 -1.30 2.19
C 0.99 -3.04 1.60
H 0.67 -3.38 0.62
H -0.31 3.10 -0.67
C 2.26 -3.69 1.94
H -2.20 0.46 1.11
H -2.39 -0.61 -1.06
C -1.92 0.39 -2.90
C 1.06 -1.53 1.60
C -0.74 2.48 -2.68
H -1.41 2.05 1.28
N 0.96 1.19 1.53
H -0.28 3.34 -3.13
H 2.93 1.20 2.11
H 0.23 -3.36 2.31
C -0.76 2.34 -1.30
C 2.09 0.57 1.87
C 2.20 -0.81 1.91
N -0.08 -0.94 1.26
C -0.08 0.40 1.23
C -1.35 1.07 0.80
H -1.31 1.61 -4.56
C -1.32 1.50 -3.49

N#CCc1ccnc(Cl)n1, C6H4ClN3:

Harmonic vibrations (cm^-1): 34, 118, 163, 186, 228, 345, 393, 431, 435, 478, 585, 639, 742, 782, 848, 877, 959, 980, 1003, 1012, 1122, 1208, 1229, 1234, 1285, 1325, 1389, 1457, 1469, 1602, 1618, 2306, 3073, 3116, 3191, 3224
Zero-point energy: 245.7 kJ/mol
Entropy at 298.15 K (vibrations below 60 cm^-1 counted as 60): 386.4 J/(mol K)
Rotational constants (GHz): 3.297, 0.609, 0.516

14
N#CCc1ccnc(Cl)n1 C6H4ClN3
N 1.14 -2.16 -2.57
C -0.52 1.33 1.64
H 2.35 0.04 -0.67
C 0.35 -0.03 0.07
H 2.01 -1.34 0.35
C -0.90 -0.16 -0.51
N -1.76 1.29 1.18
C 1.60 -0.71 -0.44
H -2.94 0.49 -0.30
H -1.05 -0.77 -1.39
C -1.93 0.54 0.09
N 0.55 0.72 1.16
C 1.36 -1.53 -1.63
Cl -0.27 2.29 3.04